Proton affinities, calculated (isolated molecules, 298.15 K, ±2 kJ/mol)

N#CCC=CC=O

| ion formed | atom | proton affinity (kJ/mol) |
| --- | --- | --- |
| [NH+]#CCC=CC=O | N | 798.2 |
| N#CCC=CC=[OH+] | O | 796.1 |

CCC(=O)c1cccc(C(=O)O)c1

| ion formed | atom | proton affinity (kJ/mol) |
| --- | --- | --- |
| CCC(=[OH+])c1cccc(C(=O)O)c1 | O | 849.8 |
| CCC(=O)c1cccc(C(O)=[OH+])c1 | O | 822.3 |

CC(=O)NCC(C)(C)C(F)(F)F

| ion formed | atom | proton affinity (kJ/mol) |
| --- | --- | --- |
| CC(=[OH+])NCC(C)(C)C(F)(F)F | O | 889.1 |

C#CC1COC(=O)C1S

| ion formed | atom | proton affinity (kJ/mol) |
| --- | --- | --- |
| C#CC1COC(=[OH+])C1S | O | 814.0 |
| C#CC1COC(=O)C1[SH2+] | S | 784.2 |

CSc1onc2ncc(NC(C)=O)nc12

| ion formed | atom | proton affinity (kJ/mol) |
| --- | --- | --- |
| CSc1onc2ncc(NC(C)=O)[nH+]c12 | N | 916.7 |
| CSc1o[nH+]c2ncc(NC(C)=O)nc12 | N | 910.4 |
| CSc1onc2[nH+]cc(NC(C)=O)nc12 | N | 908.8 |
| CSc1onc2ncc(NC(C)=[OH+])nc12 | O | 899.7 |
| C[SH+]c1onc2ncc(NC(C)=O)nc12 | S | 787.2 |

C#CC(O)=CC(=O)CBr

| ion formed | atom | proton affinity (kJ/mol) |
| --- | --- | --- |
| C#CC(O)=CC(=[OH+])CBr | O | 843.9 |

O=C1OC(C2CC2)CC1c1ccccc1

| ion formed | atom | proton affinity (kJ/mol) |
| --- | --- | --- |
| [OH+]=C1OC(C2CC2)CC1c1ccccc1 | O | 877.9 |
| O=C1[OH+]C(C2CC2)CC1c1ccccc1 | O | 798.7 |

NC(=O)C(N)C(=O)OCBr

| ion formed | atom | proton affinity (kJ/mol) |
| --- | --- | --- |
| NC(=O)C([NH3+])C(=O)OCBr | N | 915.9 |
| NC(=[OH+])C(N)C(=O)OCBr | O | 899.3 |

CCCNC(=O)CCCO

| ion formed | atom | proton affinity (kJ/mol) |
| --- | --- | --- |
| CCCNC(=[OH+])CCCO | O | 956.2 |

OCc1ccc2ccc(CO)nc2c1

| ion formed | atom | proton affinity (kJ/mol) |
| --- | --- | --- |
| OCc1ccc2ccc(CO)[nH+]c2c1 | N | 982.6 |
| OCc1ccc2ccc(C[OH2+])cc2n1 | O | 793.4 |

CSC#CCc1ccc([N+](=O)[O-])cc1

| ion formed | atom | proton affinity (kJ/mol) |
| --- | --- | --- |
| C[SH+]C#CCc1ccc([N+](=O)[O-])cc1 | S | 780.1 |